Reaction enthalpies from bond strengths, computed (gas phase, 298.15 K, bond dissociation enthalpies in kJ/mol, machine-learned potential, ±3 kJ/mol)

C=CS(=O)(=O)CCC1CO1 + CCl -> CCC1CO1 + C=CS(=O)(=O)CCl; broken C-C in C=CS(=O)(=O)CCC1CO1 379.4, C-Cl in CCl 349.7; formed C-C in CCC1CO1 366.9, C-Cl in C=CS(=O)(=O)CCl 342.5; ΔH 729.1 - 709.4 = 19.7 kJ/mol

Nc1cccc(C(=O)CCc2ccccc2)c1 + BrBr -> Nc1cccc(C(=O)CBr)c1 + BrCc1ccccc1; broken C-C in Nc1cccc(C(=O)CCc2ccccc2)c1 302.7, Br-Br in BrBr 192.5; formed C-Br in Nc1cccc(C(=O)CBr)c1 261.3, C-Br in BrCc1ccccc1 244.8; ΔH 495.2 - 506.1 = -10.9 kJ/mol